# Calculated bonds broken and formed (gas phase, 298.15 K, bond dissociation enthalpies in kcal/mol, from a machine-learned potential, ±0.5 kcal/mol)

N#CCCC(=O)C=CC=O + ClCl → Cl + N#CC(Cl)CC(=O)C=CC=O; broken H-C in N#CCCC(=O)C=CC=O 93.6, Cl-Cl in ClCl 57.8; formed H-Cl in Cl 103.0, C-Cl in N#CC(Cl)CC(=O)C=CC=O 70.9; ΔH 151.4 - 173.9 = -22.5 kcal/mol

N#Cc1ccc(C=CC(=O)Cc2cccs2)cc1 + C → CC=Cc1ccc(C#N)cc1 + O=CCc1cccs1; broken C-C in N#Cc1ccc(C=CC(=O)Cc2cccs2)cc1 97.3, C-H in C 104.7; formed C-C in CC=Cc1ccc(C#N)cc1 102.0, C-H in O=CCc1cccs1 89.6; ΔH 202.0 - 191.6 = 10.4 kcal/mol

NCCC(=O)C=CC(=O)O + O → O=C(O)C=CC(=O)CCO + N; broken C-N in NCCC(=O)C=CC(=O)O 86.7, O-H in O 118.6; formed C-O in O=C(O)C=CC(=O)CCO 95.8, N-H in N 107.2; ΔH 205.3 - 203.0 = 2.3 kcal/mol

NCCC(=O)C=CCCl + C → CCl + CC=CC(=O)CCN; broken Cl-C in NCCC(=O)C=CCCl 66.4, C-H in C 104.7; formed Cl-C in CCl 83.6, C-H in CC=CC(=O)CCN 85.4; ΔH 171.1 - 169.0 = 2.1 kcal/mol

NCCC(=O)C=CF + ClCl → O=C(C=CF)CCCl + NCl; broken C-N in NCCC(=O)C=CF 86.7, Cl-Cl in ClCl 57.8; formed C-Cl in O=C(C=CF)CCCl 84.1, N-Cl in NCl 61.3; ΔH 144.5 - 145.4 = -0.9 kcal/mol